# Tautomeric equilibria, computed (gas phase, 298.15 K, machine-learned potential, ±2 kJ/mol)

| tautomer A | tautomer B | ΔH (A to B) (kJ/mol) | ΔG (A to B) (kJ/mol) |
| --- | --- | --- | --- |
| C=CC(CC#N)C(O)=NCN=C(C)O | C=CC(CC#N)C(=O)NCNC(C)=O | -118.1 | -121.8 |
| C=CC(CC#N)=C(O)NCNC(C)=O | C=CC(CC#N)C(=O)NCNC(C)=O | -85.6 | -87.0 |
| C=CC(CC#N)C(=O)NCNC(=C)O | C=CC(CC#N)C(=O)NCNC(C)=O | -110.0 | -113.9 |
| C=CC(CC#N)=C(O)NCN=C(C)O | C=CC(CC#N)C(=O)NCNC(C)=O | -150.5 | -150.7 |
| C=CC(C=C(N)O)=C(O)NCCN | C=CC(CC(N)=O)C(=O)NCCN | -169.7 | -174.0 |
| C=CC(C=C(N)O)C(=O)NCCN | C=CC(CC(N)=O)C(=O)NCCN | -92.7 | -89.9 |
| C=CC(CC(=N)O)C(=O)NCCN | C=CC(CC(N)=O)C(=O)NCCN | -70.4 | -70.0 |
| C=CC(CC(N)=O)C(O)=NCCN | C=CC(CC(N)=O)C(=O)NCCN | -70.4 | -73.1 |